Heats of reaction, computed (isolated molecules, 298.15 K, machine-learned potential, ±0.7 kcal/mol)

reaction: heat of reaction (kcal/mol)
- CCCN + NC(Br)C(=O)O -> CCCNC(=O)C(N)Br + water, O: -9.2
- CCCNC(=O)C(N)Cl + hydrogen bromide, Br -> CCCNC(=O)C(N)Br + hydrogen chloride, Cl: -2.0
- CC(Cl)CNC(=O)C(N)Br + hydrogen chloride, Cl -> CCCNC(=O)C(N)Br + chlorine, ClCl: 30.2
- CCCNC(C)=O + NCBr -> CCCNC(=O)C(N)Br + methane, C: -3.8
- CCC(Cl)NC(=O)C(N)C(C)(C)C + hydrogen chloride, Cl -> CCCNC(=O)C(N)C(C)(C)C + chlorine, ClCl: 32.4
- CC(C)(C)CN + CCCNC(C)=O -> CCCNC(=O)C(N)C(C)(C)C + methane, C: -5.7
- CCCNC(=O)C(N)(Cl)C(C)(C)C + hydrogen chloride, Cl -> CCCNC(=O)C(N)C(C)(C)C + chlorine, ClCl: 30.8
- CC(C)(C)C(N)C(=O)O + CCCN -> CCCNC(=O)C(N)C(C)(C)C + water, O: -8.5
- CCCNC(=O)C(N)C(C)CCl + hydrogen chloride, Cl -> CCCNC(=O)C(N)C(C)C + chlorine, ClCl: 28.8
- CC(C)C(N)C(=O)O + CCCN -> CCCNC(=O)C(N)C(C)C + water, O: -8.9
- CC(Cl)CNC(=O)C(N)C(C)C + hydrogen chloride, Cl -> CCCNC(=O)C(N)C(C)C + chlorine, ClCl: 32.3
- CC(C)C(C)N + CCCNC=O -> CCCNC(=O)C(N)C(C)C + methane, C: -11.1